A relaxed molecule: calculated positions (Å); atoms in the order of the SMILES, hydrogens last

atom	x (Å)	y (Å)	z (Å)
C1	-2.176	-3.158	-0.126
C2	-1.652	-2.428	-0.929
C3	-0.970	-1.560	-1.886
C4	0.515	-1.814	-1.858
O5	1.350	-0.810	-2.430
C6	1.427	-1.023	-1.020
C7	0.950	0.076	-0.140
C8	0.562	1.303	-0.670
C9	0.119	2.321	0.166
C10	0.069	2.082	1.529
N11	-0.401	3.151	2.420
O12	-0.450	2.910	3.616
O13	-0.715	4.216	1.908
C14	0.452	0.870	2.086
C15	0.899	-0.132	1.240
H16	-2.653	-3.794	0.577
H17	-1.346	-1.749	-2.892
H18	-1.170	-0.515	-1.651
H19	0.814	-2.829	-2.096
H20	2.342	-1.507	-0.695
H21	0.618	1.457	-1.737
H22	-0.183	3.282	-0.219
H23	0.397	0.732	3.154
H24	1.203	-1.085	1.651

Bonds of each atom but hydrogen, with their lengths:
C1: C2 1.205, H16 1.061
C2: C1 1.205, C3 1.461
C3: C2 1.461, C4 1.507, H17 1.090, H18 1.090
C4: C3 1.507, O5 1.426, C6 1.470, H19 1.085
O5: C4 1.426, C6 1.428
C6: C4 1.470, O5 1.428, C7 1.487, H20 1.085
C7: C6 1.487, C8 1.392, C15 1.397
C8: C7 1.392, C9 1.390, H21 1.080
C9: C8 1.390, C10 1.385, H22 1.078
C10: C9 1.385, N11 1.469, C14 1.388
N11: C10 1.469, O12 1.221, O13 1.223
O12: N11 1.221
O13: N11 1.223
C14: C10 1.388, C15 1.385, H23 1.078
C15: C7 1.397, C14 1.385, H24 1.081

Double bond: N11=O12
Triple bond: C1#C2
Aromatic bonds: C7:C8, C7:C15, C8:C9, C9:C10, C10:C14, C14:C15

SMILES: C#CC[C@H]1O[C@H]1c1ccc([N+](=O)[O-])cc1